Electron affinities of radicals (computed, isolated molecules, 298.15 K, ±2 kJ/mol)

radical: anion, electron affinity (kJ/mol)
- COc1cnc(C[NH])o1: COc1cnc(C[NH-])o1, 103
- COc1cnc(N[O])o1: COc1cnc(N[O-])o1, 121
- COc1cnc([N]O)o1: COc1cnc([N-]O)o1, 160